Relaxed molecules, calculated positions (Å). Atoms in the order of the SMILES, hydrogens last

{"atoms": ["C", "S", "O", "O", "C", "O", "C", "C", "N", "H", "H", "H", "H", "H"],
 "positions": [[1.581, -0.455, 1.518], [-0.136, -0.47, 1.132], [-0.659, -1.786, 1.327], [-0.749, 0.672, 1.739], [-0.124, -0.195, -0.632], [0.39, 1.057, -1.04], [-1.02, 0.846, -1.145], [-1.54, 0.723, -2.492], [-1.969, 0.623, -3.56], [1.646, -0.608, 2.593], [1.992, 0.513, 1.243], [2.07, -1.268, 0.99], [0.137, -1.059, -1.232], [-1.619, 1.406, -0.441]]}

Bonds of each atom but hydrogen, with their lengths:
C1: S2 1.760, H10 1.088, H11 1.087, H12 1.086
S2: C1 1.760, O3 1.429, O4 1.431, C5 1.785
O3: S2 1.429
O4: S2 1.431
C5: S2 1.785, O6 1.414, C7 1.466, H13 1.084
O6: C5 1.414, C7 1.430
C7: C5 1.466, O6 1.430, C8 1.449, H14 1.081
C8: C7 1.449, N9 1.155
N9: C8 1.155

Double bonds: S2=O3, S2=O4
Triple bond: C8#N9

SMILES: CS(=O)(=O)[C@@H]1O[C@H]1C#N


{"atoms": ["C", "C", "C", "C", "C", "O", "C", "C", "C", "N", "C", "C", "C", "C", "C", "C", "C", "C", "H", "H", "H", "H", "H", "H", "H", "H", "H", "H", "H", "H", "H"],
 "positions": [[-0.376, 4.029, -2.255], [-0.644, 2.77, -1.88], [-0.252, 2.264, -0.58], [-0.45, 1.012, -0.112], [-1.182, 0.001, -0.942], [-2.283, 0.228, -1.406], [-0.511, -1.313, -1.208], [-1.27, -2.379, -1.678], [-0.63, -3.578, -1.959], [0.686, -3.768, -1.818], [1.405, -2.735, -1.376], [0.859, -1.497, -1.051], [0.02, 0.581, 1.218], [1.192, 1.095, 1.783], [1.606, 0.693, 3.046], [0.862, -0.241, 3.762], [-0.298, -0.767, 3.206], [-0.713, -0.362, 1.944], [0.138, 4.712, -1.591], [-0.67, 4.401, -3.225], [-1.174, 2.108, -2.551], [0.259, 2.969, 0.066], [-2.335, -2.262, -1.821], [-1.195, -4.428, -2.318], [2.468, -2.904, -1.274], [1.495, -0.701, -0.69], [1.791, 1.799, 1.221], [2.517, 1.096, 3.465], [1.189, -0.559, 4.742], [-0.881, -1.493, 3.756], [-1.625, -0.771, 1.525]]}

Bonds of each atom but hydrogen, with their lengths:
C1: C2 1.341, H19 1.082, H20 1.080
C2: C1 1.341, C3 1.449, H21 1.081
C3: C2 1.449, C4 1.351, H22 1.084
C4: C3 1.351, C5 1.499, C13 1.475
C5: C4 1.499, O6 1.216, C7 1.499
O6: C5 1.216
C7: C5 1.499, C8 1.390, C12 1.391
C8: C7 1.390, C9 1.388, H23 1.081
C9: C8 1.388, N10 1.337, H24 1.082
N10: C9 1.337, C11 1.334
C11: N10 1.334, C12 1.392, H25 1.081
C12: C7 1.391, C11 1.392, H26 1.081
C13: C4 1.475, C14 1.399, C18 1.398
C14: C13 1.399, C15 1.389, H27 1.082
C15: C14 1.389, C16 1.392, H28 1.081
C16: C15 1.392, C17 1.390, H29 1.081
C17: C16 1.390, C18 1.389, H30 1.081
C18: C13 1.398, C17 1.389, H31 1.084

Double bonds: C1=C2, C3=C4, C5=O6
Aromatic bonds: C7:C8, C7:C12, C8:C9, C9:N10, N10:C11, C11:C12, C13:C14, C13:C18, C14:C15, C15:C16, C16:C17, C17:C18

SMILES: C=C/C=C(\C(=O)c1ccncc1)c1ccccc1


{"atoms": ["N", "C", "C", "C", "C", "C", "C", "C", "H", "H", "H", "H", "H", "H", "H", "H", "H"],
 "positions": [[1.246, 1.64, -1.568], [0.726, 0.858, -0.483], [0.384, -0.562, -0.81], [0.507, -1.6, 0.216], [-0.15, -1.521, 1.39], [-1.182, -0.525, 1.61], [-1.52, 0.356, 0.648], [-0.727, 0.508, -0.573], [2.245, 1.514, -1.655], [1.073, 2.625, -1.415], [1.099, 1.023, 0.525], [0.571, -0.84, -1.837], [1.135, -2.455, 0.0], [-0.005, -2.288, 2.138], [-1.769, -0.585, 2.516], [-2.409, 0.963, 0.756], [-1.222, 0.889, -1.454]]}

Bonds of each atom but hydrogen, with their lengths:
N1: C2 1.435, H9 1.011, H10 1.012
C2: N1 1.435, C3 1.497, C8 1.497, H11 1.087
C3: C2 1.497, C4 1.465, C8 1.561, H12 1.080
C4: C3 1.465, C5 1.348, H13 1.083
C5: C4 1.348, C6 1.451, H14 1.081
C6: C5 1.451, C7 1.348, H15 1.081
C7: C6 1.348, C8 1.464, H16 1.082
C8: C2 1.497, C3 1.561, C7 1.464, H17 1.080

Double bonds: C4=C5, C6=C7

SMILES: N[C@@H]1[C@H]2C=CC=C[C@@H]12